Conformers of CN1CSC[C@@H](/C=C(/NS(=O)(=O)c2cnno2)c2nnco2)C1, computed (gas phase, atoms numbered as in the SMILES, hydrogens last, ±0.4 kJ/mol)

conformer  shape                                                                                                                                          energy above the lowest (kJ/mol)
1          C5-C6-C7-C8 -138°; C7-C8-N9-S10 60°; C8-N9-S10-O11 -57°; N9-S10-C13-C14 -112°; C7-C8-C18-N19 176°; C1 on N2 axial; C7 on C6 equatorial         0.00
2          C5-C6-C7-C8 -122°; C7-C8-N9-S10 71°; C8-N9-S10-O11 -54°; N9-S10-C13-C14 106°; C7-C8-C18-N19 -176°; C1 on N2 equatorial; C7 on C6 equatorial    1.36
3          C5-C6-C7-C8 -86°; C7-C8-N9-S10 -75°; C8-N9-S10-O11 53°; N9-S10-C13-C14 109°; C7-C8-C18-N19 16°; C1 on N2 equatorial; C7 on C6 equatorial       11.09
4          C5-C6-C7-C8 -120°; C7-C8-N9-S10 -38°; C8-N9-S10-O11 -151°; N9-S10-C13-C14 114°; C7-C8-C18-N19 -179°; C1 on N2 equatorial; C7 on C6 equatorial  12.77
5          C5-C6-C7-C8 -134°; C7-C8-N9-S10 112°; C8-N9-S10-O11 8°; N9-S10-C13-C14 -22°; C7-C8-C18-N19 146°; C1 on N2 equatorial; C7 on C6 equatorial      24.29